A relaxed molecule: computed positions (Å); atoms in the order of the SMILES, hydrogens last

C=C[C@@H](CCl)O/C=C\Br:

atom x y z
C1 -1.155 1.603 -0.471
C2 -0.362 0.853 -1.235
C3 0.535 -0.225 -0.701
C4 2.011 0.121 -0.824
Cl5 2.477 0.261 -2.536
O6 0.344 -0.442 0.692
C7 -0.758 -1.157 1.012
C8 -1.224 -1.242 2.255
Br9 -0.430 -0.325 3.683
H10 -1.202 1.468 0.600
H11 -1.772 2.372 -0.909
H12 -0.322 1.004 -2.305
H13 0.353 -1.159 -1.243
H14 2.615 -0.666 -0.383
H15 2.220 1.069 -0.340
H16 -1.251 -1.688 0.206
H17 -2.077 -1.847 2.503

Bonds of each atom but hydrogen, with their lengths:
C1: C2 1.332, H10 1.080, H11 1.079
C2: C1 1.332, C3 1.501, H12 1.081
C3: C2 1.501, C4 1.521, O6 1.423, H13 1.095
C4: C3 1.521, Cl5 1.780, H14 1.086, H15 1.085
Cl5: C4 1.780
O6: C3 1.423, C7 1.352
C7: O6 1.352, C8 1.330, H16 1.084
C8: C7 1.330, Br9 1.874, H17 1.075
Br9: C8 1.874